Proton affinity by substituent (calculated, isolated molecules, 298.15 K, machine-learned potential, ±2 kJ/mol)

| substituent | molecule | product | proton affinity (kJ/mol) |
| --- | --- | --- | --- |
| nitro | O=[N+]([O-])c1ccnc(-c2ccccc2)n1 | O=[N+]([O-])c1ccnc(-c2ccccc2)[nH+]1 | 871.2 |
| bromo | Brc1ccnc(-c2ccccc2)n1 | Brc1ccnc(-c2ccccc2)[nH+]1 | 899.9 |
| hydroxy | Oc1ccnc(-c2ccccc2)n1 | Oc1ccnc(-c2ccccc2)[nH+]1 | 904.2 |
| ethynyl | C#Cc1ccnc(-c2ccccc2)n1 | C#Cc1ccnc(-c2ccccc2)[nH+]1 | 924.6 |
| methylthio | CSc1ccnc(-c2ccccc2)n1 | CSc1ccnc(-c2ccccc2)[nH+]1 | 928.6 |